**Tautomers (computed, isolated molecules, 298.15 K, ±0.6 kcal/mol)**

tautomer A: tautomer B; ΔH (A to B) (kcal/mol); ΔG (A to B) (kcal/mol)
- COc1ccc(C2OC2CC(C)=O)cc1: C=C(O)CC1OC1c1ccc(OC)cc1; 10.4; 11.1
- COc1ccc(C2OC2CC(C)=O)cc1: COc1ccc(C2OC2C=C(C)O)cc1; 5.8; 6.5
- CP(C)C1OC1CC(=O)O: CP(C)C1OC1C=C(O)O; 19.8; 19.9
- CSC1OC1C=O: CSC1OC1=CO; 17.9; 17.7